## Isomers of C10H12OS (calculated, isolated molecules, 298.15 K, ±0.2 kcal/mol)

isomer	ΔH relative to the lowest isomer listed (kcal/mol)
O[C@@H]1CCC=C[C@H]1c1cccs1	0.0
O[C@@H]1CCC=C[C@@H]1c1cccs1	0.6